# Conformers (computed, gas phase, atoms numbered as in the SMILES, hydrogens last, ±0.1 kcal/mol)

## N#C[C@](N)(CC(=O)O)C[C@H]1CO1

conformer: shape | ΔE (kcal/mol)
1: C2-C3-N4-H13 -42°; C2-C3-C5-C6 -174°; C3-C5-C6-O7 137°; C5-C6-O8-H17 6°; C2-C3-C9-C10 -53°; hydrogen bond N4-H···O12 2.09 Å; hydrogen bond O8-H···N4 1.82 Å | 0.00
2: C2-C3-N4-H13 72°; C2-C3-C5-C6 64°; C3-C5-C6-O7 3°; C5-C6-O8-H17 -180°; C2-C3-C9-C10 -54°; hydrogen bond N4-H···O12 2.20 Å; hydrogen bond N4-H···O7 2.25 Å | 0.17
3: C2-C3-N4-H13 56°; C2-C3-C5-C6 60°; C3-C5-C6-O7 20°; C5-C6-O8-H17 -178°; C2-C3-C9-C10 176°; hydrogen bond N4-H···O7 2.15 Å | 0.50
4: C2-C3-N4-H13 175°; C2-C3-C5-C6 176°; C3-C5-C6-O7 -7°; C5-C6-O8-H17 178°; C2-C3-C9-C10 -60°; hydrogen bond N4-H···O7 2.22 Å | 3.31
5: C2-C3-N4-H13 74°; C2-C3-C5-C6 -174°; C3-C5-C6-O7 134°; C5-C6-O8-H17 7°; C2-C3-C9-C10 70°; hydrogen bond O8-H···N4 1.84 Å | 3.69

## N#C[C@](N)(CC(=O)O)C[C@@H]1CO1

1: C2-C3-N4-H13 177°; C2-C3-C5-C6 -179°; C3-C5-C6-O7 -12°; C5-C6-O8-H17 179°; C2-C3-C9-C10 64°; hydrogen bond N4-H···O7 2.24 Å | 0.00
2: C2-C3-N4-H13 -57°; C2-C3-C5-C6 62°; C3-C5-C6-O7 12°; C5-C6-O8-H17 -179°; C2-C3-C9-C10 -60°; hydrogen bond N4-H···O7 2.18 Å | 0.36
3: C2-C3-N4-H13 -51°; C2-C3-C5-C6 -179°; C3-C5-C6-O7 -82°; C5-C6-O8-H17 -6°; C2-C3-C9-C10 58°; hydrogen bond O8-H···O12 1.78 Å | 0.73
4: C2-C3-N4-H13 -60°; C2-C3-C5-C6 170°; C3-C5-C6-O7 68°; C5-C6-O8-H17 179°; C2-C3-C9-C10 51° | 1.72
5: C2-C3-N4-H13 -61°; C2-C3-C5-C6 49°; C3-C5-C6-O7 -141°; C5-C6-O8-H17 -179°; C2-C3-C9-C10 56° | 1.77

## N#C[C@](N)(CC(=O)O)c1ccc([N+](=O)[O-])cc1

1: C2-C3-N4-H18 61°; C2-C3-C5-C6 61°; C3-C5-C6-O7 14°; C5-C6-O8-H22 -179°; C2-C3-C9-C10 24°; hydrogen bond N4-H···O7 2.15 Å | 0.00
2: C2-C3-N4-H18 63°; C2-C3-C5-C6 -60°; C3-C5-C6-O7 5°; C5-C6-O8-H22 -179°; C2-C3-C9-C10 14° | 1.97
3: C2-C3-N4-H18 -59°; C2-C3-C5-C6 50°; C3-C5-C6-O7 -140°; C5-C6-O8-H22 -179°; C2-C3-C9-C10 23° | 2.25
4: C2-C3-N4-H18 -175°; C2-C3-C5-C6 179°; C3-C5-C6-O7 -19°; C5-C6-O8-H22 177°; C2-C3-C9-C10 -139°; hydrogen bond N4-H···O7 2.16 Å | 2.38
5: C2-C3-N4-H18 58°; C2-C3-C5-C6 172°; C3-C5-C6-O7 73°; C5-C6-O8-H22 179°; C2-C3-C9-C10 -146° | 3.06

## N#C[C@](N)(CC(F)(F)F)B(O)O

1: C2-C3-N4-H13 -52°; C2-C3-C5-C6 174°; C3-C5-C6-F7 163°; C2-C3-B10-O11 -98°; C3-B10-O11-H17 0°; hydrogen bond O11-H···N4 2.21 Å | 0.00
2: C2-C3-N4-H13 39°; C2-C3-C5-C6 178°; C3-C5-C6-F7 168°; C2-C3-B10-O11 -125°; C3-B10-O11-H17 -7°; hydrogen bond O11-H···N4 2.20 Å | 0.62
3: C2-C3-N4-H13 48°; C2-C3-C5-C6 -179°; C3-C5-C6-F7 172°; C2-C3-B10-O11 -137°; C3-B10-O11-H17 -5°; hydrogen bond O11-H···N4 2.22 Å | 3.45

## N#C[C@](N)(CC(F)(F)F)C(=O)O

1: C2-C3-N4-H13 61°; C2-C3-C5-C6 -177°; C3-C5-C6-F7 57°; C2-C3-C10-O11 -118°; C3-C10-O12-H17 -179° | 0.00
2: C2-C3-N4-H13 56°; C2-C3-C5-C6 55°; C3-C5-C6-F7 -69°; C2-C3-C10-O11 111°; C3-C10-O12-H17 180° | 0.26
3: C2-C3-N4-H13 -45°; C2-C3-C5-C6 178°; C3-C5-C6-F7 -79°; C2-C3-C10-O11 -104°; C3-C10-O12-H17 -177° | 0.32
4: C2-C3-N4-H13 -51°; C2-C3-C5-C6 61°; C3-C5-C6-F7 55°; C2-C3-C10-O11 -101°; C3-C10-O12-H17 -176° | 0.54
5: C2-C3-N4-H13 163°; C2-C3-C5-C6 -68°; C3-C5-C6-F7 57°; C2-C3-C10-O11 -161°; C3-C10-O12-H17 177° | 1.29

## N#C[C@](N)(CC(F)(F)F)C(F)F

1: C2-C3-N4-H13 54°; C2-C3-C5-C6 57°; C3-C5-C6-F7 -68°; C2-C3-C10-F11 58° | 0.00
2: C2-C3-N4-H13 -54°; C2-C3-C5-C6 76°; C3-C5-C6-F7 73°; C2-C3-C10-F11 66° | 0.54
3: C2-C3-N4-H13 173°; C2-C3-C5-C6 -66°; C3-C5-C6-F7 55°; C2-C3-C10-F11 -64° | 0.97
4: C2-C3-N4-H13 -179°; C2-C3-C5-C6 -174°; C3-C5-C6-F7 68°; C2-C3-C10-F11 60° | 1.43
5: C2-C3-N4-H13 60°; C2-C3-C5-C6 -60°; C3-C5-C6-F7 -63°; C2-C3-C10-F11 175° | 1.63